Tautomers (computed, isolated molecules, 298.15 K, ±0.5 kcal/mol)

| tautomer A | tautomer B | ΔH (A to B) (kcal/mol) | ΔG (A to B) (kcal/mol) | B at equilibrium (%) |
| --- | --- | --- | --- | --- |
| O=C1NC(=O)C(CO)N1 | O=c1[nH]c(O)c(CO)[nH]1 | 22.9 | 21.0 | <1 |
| O=C1NC(=O)C(CO)N1 | O=C1N=C(O)NC1CO | 17.2 | 17.5 | <1 |
| O=C1NC(=O)C(CO)N1 | OCc1[nH]c(O)nc1O | 26.8 | 25.9 | <1 |
| O=C1NC(=O)C(CO)N1 | OCC1N=C(O)N=C1O | 27.4 | 27.5 | <1 |
| CCc1cccc(CCC=O)c1 | CCc1cccc(CC=CO)c1 | 8.1 | 8.2 | <1 |
| CCC1OC1C(=O)OC | CCC1OC1=C(O)OC | 39.1 | 38.6 | <1 |
| COC(=O)C1CCCC(C(N)=O)C1 | COC(=O)C1CCCC(C(=N)O)C1 | 11.5 | 12.3 | <1 |
| COC(=O)C1CCCC(C(N)=O)C1 | COC(O)=C1CCCC(=C(N)O)C1 | 51.2 | 51.5 | <1 |
| COC(=O)C1CCCC(C(N)=O)C1 | COC(O)=C1CCCC(C(N)=O)C1 | 27.4 | 27.1 | <1 |
| COC(=O)C1CCCC(C(N)=O)C1 | COC(O)=C1CCCC(C(=N)O)C1 | 38.9 | 39.3 | <1 |
| CC1CC(=O)N(N(C)C)C1 | CC1C=C(O)N(N(C)C)C1 | 23.2 | 23.9 | <1 |
| CCc1cnc(C=O)cn1 | CC=C1C=NC(C=O)C=N1 | 25.6 | 25.3 | <1 |
| CCc1cnc(C=O)cn1 | CC=c1cnc(=CO)cn1 | 22.5 | 22.6 | <1 |
| CC(=O)C1CCN(C2CC2)C1 | CC(O)=C1CCN(C2CC2)C1 | 9.3 | 9.6 | <1 |
| CC(=O)C1CCN(C2CC2)C1 | C=C(O)C1CCN(C2CC2)C1 | 8.2 | 9.5 | <1 |
| CC(=O)N1CCC(C(N)=O)CC1 | C=C(O)N1CCC(C(N)=O)CC1 | 23.9 | 24.0 | <1 |
| CC(=O)N1CCC(C(N)=O)CC1 | CC(=O)N1CCC(C(=N)O)CC1 | 11.5 | 12.1 | <1 |
| CC(=O)N1CCC(C(N)=O)CC1 | C=C(O)N1CCC(=C(N)O)CC1 | 47.5 | 48.2 | <1 |
| CC(=O)N1CCC(C(N)=O)CC1 | C=C(O)N1CCC(C(=N)O)CC1 | 37.7 | 38.7 | <1 |
| CC(C)(C)CNC(=O)NCc1ccccc1 | CC(C)(C)CN=C(O)NCc1ccccc1 | 17.2 | 17.1 | <1 |
| CC(C)(C)CNC(=O)NCc1ccccc1 | CC(C)(C)CNC(O)=NCc1ccccc1 | 17.5 | 17.1 | <1 |
| C#Cc1cccc(C(=O)NCCN)c1 | C#Cc1cccc(C(O)=NCCN)c1 | 10.3 | 11.2 | <1 |
| CC(C)(C)C(=O)CCC(=O)[N+](=O)[O-] | CC(C)(C)C(O)=CC=C(O)[N+](=O)[O-] | 12.4 | 13.6 | <1 |
| CC(C)(C)C(=O)CCC(=O)[N+](=O)[O-] | CC(C)(C)C(=O)CC=C(O)[N+](=O)[O-] | 8.5 | 8.6 | <1 |
| CC(C)(C)C(=O)CCC(=O)[N+](=O)[O-] | CC(C)(C)C(O)=CCC(=O)[N+](=O)[O-] | 9.6 | 10.2 | <1 |
| CCCNC(=O)C(N)SC | CCCNC(O)=C(N)SC | 19.4 | 18.8 | <1 |
| CCCNC(=O)C(N)SC | CCCNC(O)C(=N)SC | 20.3 | 20.2 | <1 |
| CCCNC(=O)C(N)SC | CCCN=C(O)C(N)SC | 14.0 | 14.2 | <1 |